Bond lengths and angles (calculated, isolated molecules, atoms numbered as in the SMILES, hydrogens last)

CC(C)(C)[C@@H]1C[C@H](O)CC[C@H]1C(=O)O

bond: length (Å)
- C1-C2: 1.533
- C2-C3: 1.530
- C2-C4: 1.532
- C2-C5: 1.559
- C5-C6: 1.536
- C6-C7: 1.519
- C7-O8: 1.422
- C7-C9: 1.509
- C9-C10: 1.518
- C10-C11: 1.540
- C11-C12: 1.507
- C12=O13: 1.204
- C12-O14: 1.352
- C11-C5: 1.542

angle: value (degrees)
- C1-C2-C3: 108.6
- C1-C2-C4: 106.8
- C1-C2-C5: 109.4
- C3-C2-C4: 108.2
- C3-C2-C5: 112.2
- C4-C2-C5: 111.4
- C2-C5-C6: 111.5
- C2-C5-C11: 114.6
- C6-C5-C11: 108.9
- C5-C6-C7: 113.8
- C6-C7-O8: 111.2
- C6-C7-C9: 110.5
- O8-C7-C9: 107.5
- C7-C9-C10: 109.2

OC[C@@H]1CCC[C@H](OCc2ccccc2)NCC1

bond: length (Å)
- O1-C2: 1.419
- C2-C3: 1.525
- C3-C4: 1.536
- C4-C5: 1.538
- C5-C6: 1.529
- C6-C7: 1.521
- C7-O8: 1.437
- O8-C9: 1.413
- C9-C10: 1.510
- C10:C11: 1.395
- C11:C12: 1.389
- C12:C13: 1.393
- C13:C14: 1.389
- C14:C15: 1.393
- C7-N16: 1.428
- N16-C17: 1.457
- C17-C18: 1.524
- C18-C3: 1.528
- C15:C10: 1.392

angle: value (degrees)
- O1-C2-C3: 114.1
- C2-C3-C4: 108.5
- C2-C3-C18: 109.9
- C4-C3-C18: 114.3
- C3-C4-C5: 117.4
- C4-C5-C6: 117.5
- C5-C6-C7: 116.0
- C6-C7-O8: 104.5
- C6-C7-N16: 112.8
- O8-C7-N16: 115.8
- C7-O8-C9: 114.0
- O8-C9-C10: 114.1
- C9-C10-C11: 119.9
- C9-C10-C15: 121.1

Cc1ccc(C2C=CNC=C2)cc1

bond: length (Å)
- C1-C2: 1.503
- C2:C3: 1.397
- C3:C4: 1.387
- C4:C5: 1.395
- C5-C6: 1.519
- C6-C7: 1.509
- C7=C8: 1.338
- C8-N9: 1.391
- N9-C10: 1.391
- C10=C11: 1.338
- C5:C12: 1.391
- C12:C13: 1.393
- C13:C2: 1.392
- C11-C6: 1.509

angle: value (degrees)
- C1-C2-C3: 120.8
- C1-C2-C13: 121.1
- C3-C2-C13: 118.1
- C2-C3-C4: 121.1
- C3-C4-C5: 120.7
- C4-C5-C6: 120.3
- C4-C5-C12: 118.4
- C6-C5-C12: 121.3
- C5-C6-C7: 111.4
- C5-C6-C11: 111.4
- C7-C6-C11: 109.2
- C6-C7-C8: 122.8
- C7-C8-N9: 122.5
- C8-N9-C10: 117.3